Bonds broken and formed (computed, gas phase, 298.15 K, bond dissociation enthalpies in kJ/mol, ±1.8 kJ/mol)

N=CCCN + OO (hydrogen peroxide) → O (water) + N=CC(O)CN
Broken: H-C in N=CCCN 373.5, O-O in OO (hydrogen peroxide) 209.5
Formed: H-O in O (water) 496.4, C-O in N=CC(O)CN 368.1
ΔH = 583.0 - 864.5 = -281.5 kJ/mol